## Calculated reaction thermochemistry (gas phase, 298.15 K, ±0.03 eV)

| reaction | reaction enthalpy (eV) |
| --- | --- |
| COC(=O)CS(=O)(=O)NCC(F)(F)F + C → CCS(=O)(=O)NCC(F)(F)F + COC=O | 0.269 |
| COC(=O)CS(=O)(=O)NCC1CC1 + ClCl → COC(=O)CS(=O)(=O)NCC1CC1Cl + Cl | -1.152 |
| COC(=O)CS(=O)(=O)NCCN + C → CCNS(=O)(=O)CC(=O)OC + CN | 0.269 |
| COC(=O)CS(=O)(=O)NCCO + ClCl → COC(=O)C(Cl)S(=O)(=O)NCCO + Cl | -0.988 |
| COC(=O)CS(=O)(=O)NCCc1ccccc1 + ClCl → COC(=O)CS(=O)(=O)NCCc1cccc(Cl)c1 + Cl | -1.266 |
| COC(=O)CS(=O)(=O)NCCl + O → CO + O=C(O)CS(=O)(=O)NCCl | 0.253 |
| COC(=O)CS(=O)(=O)NCF + ClCl → COC(=O)C(Cl)S(=O)(=O)NCF + Cl | -0.835 |
| COC(=O)CS(=O)(=O)NCNC(C)=O + O → CC(=O)NCNS(=O)(=O)CC(=O)O + CO | 0.215 |
| COC(=O)CS(=O)(=O)NCO + ClCl → COC(=O)C(Cl)S(=O)(=O)NCO + Cl | -0.990 |
| COC(=O)CS(=O)(=O)NCOC(C)=O + C → CC + COC(=O)CS(=O)(=O)NCOC=O | 0.437 |
| COC(=O)CS(=O)(=O)NCS + C → CCS(=O)(=O)NCS + COC=O | 0.275 |
| COC(=O)CS(=O)(=O)NCS(C)(=O)=O + C → COC(C)=O + CS(=O)(=O)CNS(C)(=O)=O | 0.018 |